Calculated reaction enthalpies from bond strengths (isolated molecules, 298.15 K, bond dissociation enthalpies in kcal/mol, ±0.5 kcal/mol)

FC(F)(F)COCOCCl + hydrogen bromide (Br) → FC(F)(F)CBr + OCOCCl
Broken: C-O in FC(F)(F)COCOCCl 83.9, Br-H in hydrogen bromide (Br) 87.2
Formed: C-Br in FC(F)(F)CBr 68.9, O-H in OCOCCl 104.9
ΔH = 171.1 - 173.8 = -2.7 kcal/mol